**Heats of reaction, computed (gas phase, 298.15 K, from a machine-learned potential, ±0.03 eV)**

reaction: type | heat of reaction (eV)
CNc1cccc(C=O)c1 + methane (C) → formaldehyde (C=O) + CNc1cccc(C)c1: exchange of groups with methane | 0.587
CNc1cccc(Cl)c1 + chlorine (ClCl) → CNc1cc(Cl)ccc1Cl + hydrogen chloride (Cl): chlorination of the aromatic ring | -1.316
CNc1cccc(F)c1 + nitric acid (O[N+](=O)[O-]) → CNc1cc(F)ccc1[N+](=O)[O-] + water (O): nitration of the aromatic ring with nitric acid | -1.429
CNc1cccc(N(C)C)c1 + chlorine (ClCl) → CNc1cc(Cl)cc(N(C)C)c1 + hydrogen chloride (Cl): chlorination of the aromatic ring | -1.325
CNc1cccc(N)c1 + nitric acid (O[N+](=O)[O-]) → CNc1cccc(N)c1[N+](=O)[O-] + water (O): nitration of the aromatic ring with nitric acid | -1.445
CNc1cccc(O)c1 + chlorine (ClCl) → CNc1cc(O)cc(Cl)c1 + hydrogen chloride (Cl): chlorination of the aromatic ring | -1.297